**Enthalpies of isomers (calculated, gas phase, 298.15 K, ±1 kJ/mol)**

C15H29BrO2S:

isomer	enthalpy above the lowest of these (kJ/mol)
CC[C@](C)(CSC)[C@@]1(O)CCC[C@](Br)(C(C)C)OC1	0.0
CC[C@](C)(CSC)[C@]1(O)CCC[C@@](Br)(C(C)C)OC1	5.1
CC[C@](C)(CSC)[C@]1(O)CCC[C@](Br)(C(C)C)OC1	6.5
CC[C@](C)(CSC)[C@@]1(O)CCC[C@@](Br)(C(C)C)OC1	12.6

C3H5F3N2O:

isomer	enthalpy above the lowest of these (kJ/mol)
C/N=N/COC(F)(F)F	0.0
C/N=N\COC(F)(F)F	38.8

C9H16N4O2:

isomer	enthalpy above the lowest of these (kJ/mol)
CNCc1cc(N)cn1CCO/C=N\O	0.0
CNCc1cc(N)cn1CCO/C=N/O	1.1